Bond dissociation enthalpy by substituent (calculated, gas phase, 298.15 K, machine-learned potential, ±0.5 kcal/mol)

substituent: molecule; product; bond dissociation enthalpy (kcal/mol)
- acetoxy: CC(=O)OCCCCCl; CC(=O)OCCC[CH]Cl + [H]; 97.2
- formyl: O=CCCCCCl; O=CCCC[CH]Cl + [H]; 97.3
- trifluoromethyl: FC(F)(F)CCCCCl; FC(F)(F)CCC[CH]Cl + [H]; 97.6
- cyano: N#CCCCCCl; N#CCCC[CH]Cl + [H]; 97.2
- tert-butyl: CC(C)(C)CCCCCl; CC(C)(C)CCC[CH]Cl + [H]; 97.5
- nitro: O=[N+]([O-])CCCCCl; O=[N+]([O-])CCC[CH]Cl + [H]; 97.6
- bromo: ClCCCCBr; Cl[CH]CCCBr + [H]; 97.4
- ethynyl: C#CCCCCCl; C#CCCC[CH]Cl + [H]; 97.4
- methoxycarbonyl: COC(=O)CCCCCl; COC(=O)CCC[CH]Cl + [H]; 97.4
- aminomethyl: NCCCCCCl; NCCCC[CH]Cl + [H]; 97.6
- acetyl: CC(=O)CCCCCl; CC(=O)CCC[CH]Cl + [H]; 96.9
- fluoro: FCCCCCl; FCCC[CH]Cl + [H]; 97.5
- chloro: ClCCCCCl; Cl[CH]CCCCl + [H]; 97.4
- methoxy: COCCCCCl; COCCC[CH]Cl + [H]; 97.5
- H: CCCCCl; CCC[CH]Cl + [H]; 97.5
- hydroxy: OCCCCCl; OCCC[CH]Cl + [H]; 97.4
- vinyl: C=CCCCCCl; C=CCCC[CH]Cl + [H]; 97.2
- ethyl: CCCCCCCl; CCCCC[CH]Cl + [H]; 97.5
- amino: NCCCCCl; NCCC[CH]Cl + [H]; 97.7
- benzyl: ClCCCCCc1ccccc1; Cl[CH]CCCCc1ccccc1 + [H]; 97.4
- acetamido: CC(=O)NCCCCCl; CC(=O)NCCC[CH]Cl + [H]; 97.6
- methylsulfonyl: CS(=O)(=O)CCCCCl; CS(=O)(=O)CCC[CH]Cl + [H]; 97.7
- phenyl: ClCCCCc1ccccc1; Cl[CH]CCCc1ccccc1 + [H]; 97.2
- isopropyl: CC(C)CCCCCl; CC(C)CCC[CH]Cl + [H]; 97.5
- hydroxymethyl: OCCCCCCl; OCCCC[CH]Cl + [H]; 97.6
- mercapto: SCCCCCl; SCCC[CH]Cl + [H]; 97.3
- methylthio: CSCCCCCl; CSCCC[CH]Cl + [H]; 97.4
- carbamoyl: NC(=O)CCCCCl; NC(=O)CCC[CH]Cl + [H]; 97.3
- dimethylamino: CN(C)CCCCCl; CN(C)CCC[CH]Cl + [H]; 97.7
- cyclopropyl: ClCCCCC1CC1; Cl[CH]CCCC1CC1 + [H]; 97.4
- carboxy: O=C(O)CCCCCl; O=C(O)CCC[CH]Cl + [H]; 97.4
- methyl: CCCCCCl; CCCC[CH]Cl + [H]; 97.5